Conformers (computed, isolated molecules, atoms numbered as in the SMILES, hydrogens last, ±0.1 kcal/mol)

CS(=O)(=O)[C@H]1CC[C@H](S(C)(=O)=O)NC1:

conformer,shape,energy above the lowest (kcal/mol)
1,C1-S2-C5-C6 174°; C7-C8-S9-C10 171°; S2 on C5 equatorial; S9 on C8 equatorial,0.00
2,C1-S2-C5-C6 64°; C7-C8-S9-C10 -60°; S2 on C5 equatorial; S9 on C8 equatorial,0.22
3,C1-S2-C5-C6 -62°; C7-C8-S9-C10 -59°; S2 on C5 equatorial; S9 on C8 equatorial,0.46
4,C1-S2-C5-C6 171°; C7-C8-S9-C10 76°; S2 on C5 equatorial; S9 on C8 equatorial,2.43
5,C1-S2-C5-C6 -68°; C7-C8-S9-C10 70°,3.69

CS(=O)(=O)[C@H]1CC[C@@H](S(C)(=O)=O)NC1:

conformer,shape,energy above the lowest (kcal/mol)
1,C1-S2-C5-C6 171°; C7-C8-S9-C10 -74°; S2 on C5 equatorial; S9 on C8 axial,0.00
2,C1-S2-C5-C6 66°; C7-C8-S9-C10 -78°; S2 on C5 equatorial; S9 on C8 axial,0.31
3,C1-S2-C5-C6 170°; C7-C8-S9-C10 -172°; S2 on C5 equatorial; S9 on C8 axial,1.29
4,C1-S2-C5-C6 -64°; C7-C8-S9-C10 44°; S2 on C5 equatorial; S9 on C8 axial,1.87
5,C1-S2-C5-C6 52°; C7-C8-S9-C10 -175°,1.92

CS(=O)(=O)[C@H]1CC[C@H](S)CC[C@@]1([C@H](O)c1ccccc1)[N+](=O)[O-]:

conformer,shape,energy above the lowest (kcal/mol)
1,C1-S2-C5-C6 -37°; C7-C8-S9-H33 -57°; C11-C12-C13-O14 43°; C12-C13-O14-H39 66°; C12-C13-C15-C16 -94°; hydrogen bond O14-H···O22 2.00 Å,0.00
2,C1-S2-C5-C6 87°; C7-C8-S9-H33 46°; C11-C12-C13-O14 38°; C12-C13-O14-H39 64°; C12-C13-C15-C16 -105°; hydrogen bond O14-H···O23 2.02 Å,2.09
3,C1-S2-C5-C6 -62°; C7-C8-S9-H33 49°; C11-C12-C13-O14 147°; C12-C13-O14-H39 84°; C12-C13-C15-C16 -89°; hydrogen bond O14-H···O3 1.83 Å,2.40
4,C1-S2-C5-C6 57°; C7-C8-S9-H33 59°; C11-C12-C13-O14 60°; C12-C13-O14-H39 77°; C12-C13-C15-C16 -84°; hydrogen bond O14-H···O22 2.05 Å,3.10
5,C1-S2-C5-C6 143°; C7-C8-S9-H33 61°; C11-C12-C13-O14 54°; C12-C13-O14-H39 171°; C12-C13-C15-C16 -97°,3.34

CS(=O)(=O)[C@H]1CC[C@@H](S)CC[C@]1([C@H](O)c1ccccc1)[N+](=O)[O-]:

conformer,shape,energy above the lowest (kcal/mol)
1,C1-S2-C5-C6 176°; C7-C8-S9-H33 51°; C11-C12-C13-O14 -171°; C12-C13-O14-H39 -80°; C12-C13-C15-C16 -94°; hydrogen bond O14-H···O3 1.89 Å,0.00
2,C1-S2-C5-C6 70°; C7-C8-S9-H33 179°; C11-C12-C13-O14 81°; C12-C13-O14-H39 85°; C12-C13-C15-C16 87°; hydrogen bond O14-H···O4 1.89 Å,0.46
3,C1-S2-C5-C6 171°; C7-C8-S9-H33 65°; C11-C12-C13-O14 61°; C12-C13-O14-H39 87°; C12-C13-C15-C16 98°; hydrogen bond O14-H···O4 1.82 Å,2.11
4,C1-S2-C5-C6 53°; C7-C8-S9-H33 -68°; C11-C12-C13-O14 43°; C12-C13-O14-H39 91°; C12-C13-C15-C16 -89°; hydrogen bond O14-H···O3 1.88 Å,5.95
5,C1-S2-C5-C6 45°; C7-C8-S9-H33 56°; C11-C12-C13-O14 -35°; C12-C13-O14-H39 -171°; C12-C13-C15-C16 87°,6.22

CS(=O)(=O)[C@H]1CC[C@]([N+](=O)[O-])(S(N)(=O)=O)S1:

conformer,shape,energy above the lowest (kcal/mol)
1,C1-S2-C5-C6 -176°; C7-C8-N9-O10 -6°; C7-C8-S12-N13 -166°; C8-S12-N13-H25 -62°,0.00
2,C1-S2-C5-C6 -60°; C7-C8-N9-O10 -175°; C7-C8-S12-N13 -166°; C8-S12-N13-H25 -60°,1.15
3,C1-S2-C5-C6 -61°; C7-C8-N9-O10 -174°; C7-C8-S12-N13 -166°; C8-S12-N13-H25 70°,1.21
4,C1-S2-C5-C6 -174°; C7-C8-N9-O10 -178°; C7-C8-S12-N13 -167°; C8-S12-N13-H25 75°; hydrogen bond N13-H···O10 2.28 Å,2.23
5,C1-S2-C5-C6 -62°; C7-C8-N9-O10 -167°; C7-C8-S12-N13 -164°; C8-S12-N13-H25 -93°,2.28

CS(=O)(=O)[C@H]1CC[C@@]([N+](=O)[O-])(S(N)(=O)=O)S1:

conformer,shape,energy above the lowest (kcal/mol)
1,C1-S2-C5-C6 -59°; C7-C8-N9-O10 173°; C7-C8-S12-N13 167°; C8-S12-N13-H25 60°; hydrogen bond N13-H···O10 2.29 Å,0.00
2,C1-S2-C5-C6 -172°; C7-C8-N9-O10 178°; C7-C8-S12-N13 166°; C8-S12-N13-H25 -76°; hydrogen bond N13-H···O10 2.28 Å,1.57
3,C1-S2-C5-C6 75°; C7-C8-N9-O10 -4°; C7-C8-S12-N13 164°; C8-S12-N13-H25 -76°,2.23